**Tautomeric equilibria, computed (gas phase, 298.15 K, machine-learned potential, ±0.5 kcal/mol)**

tautomer A: tautomer B; ΔH (A to B) (kcal/mol); ΔG (A to B) (kcal/mol); B at equilibrium (%)
C=CC1=CC=CCC1=O: C=CC1C=CC=CC1=O; 5.0; 5.2; <1
C=Cc1ccccc1O: C=CC1C=CC=CC1=O; 21.9; 21.7; <1
CC#Cc1ccccc1O: CC#CC1C=CC=CC1=O; 28.0; 27.3; <1
CC#CC1=CC=CCC1=O: CC#CC1C=CC=CC1=O; 6.6; 6.9; <1
C=C(O)N=C1C=CCCC1=O: CC(=O)NC1C=CC=CC1=O; -24.8; -25.9; >99
CC(=O)N=C1C=CCC=C1O: CC(=O)NC1C=CC=CC1=O; -5.7; -6.1; >99
CC(O)=Nc1ccccc1O: CC(=O)NC1C=CC=CC1=O; 12.0; 10.8; <1
C=C(O)N=C1C=CCC=C1O: CC(=O)NC1C=CC=CC1=O; -22.0; -23.1; >99